Bond dissociation enthalpies (calculated, isolated molecules, 298.15 K, from a machine-learned potential, ±0.4 kcal/mol)

CC(C)(C)CCO

bond: radicals formed, bond dissociation enthalpy (kcal/mol)
- C-C: C[C](C)C + [CH2]CO, 85.4
- C-C: [CH2]C(C)(C)C + [CH2]O, 85.4
- C-C: [CH3] + C[C](C)CCO, 86.2
- C-O: [CH2]CC(C)(C)C + [OH], 92.8
- C-H: CC(C)(C)C[CH]O + [H], 93.8
- C-H: CC(C)(C)[CH]CO + [H], 99.5
- C-H: [CH2]C(C)(C)CCO + [H], 101.8
- O-H: CC(C)(C)CC[O] + [H], 104.3

CC(=O)NC=C=CCc1ccncc1

- C-C: [CH]=C=CNC(C)=O + [CH2]c1ccncc1, 64.2
- C-H: CC(=O)NC=C=C[CH]c1ccncc1 + [H], 80.0
- C-N: C[C]=O + [NH]C=C=CCc1ccncc1, 83.1
- C-H: CC(=O)NC=C=[C]Cc1ccncc1 + [H], 84.5
- C-N: CC([NH])=O + [CH]=C=CCc1ccncc1, 86.3
- C-C: [CH3] + O=[C]NC=C=CCc1ccncc1, 89.1
- C-C: [CH2]C=C=CNC(C)=O + [c]1ccncc1, 89.8
- C-H: CC(=O)N[C]=C=CCc1ccncc1 + [H], 92.4
- N-H: CC(=O)[N]C=C=CCc1ccncc1 + [H], 94.8
- C-H: [CH2]C(=O)NC=C=CCc1ccncc1 + [H], 98.5
- C-H: CC(=O)NC=C=CCc1c[c]ncc1 + [H], 107.1
- C-H: CC(=O)NC=C=CCc1[c]cncc1 + [H], 113.0

COCSCS

- C-S: [CH2]SCOC + [SH], 67.4
- C-S: COC[S] + [CH2]S, 67.4
- C-S: [CH2]OC + [S]CS, 71.8
- C-O: C[O] + [CH2]SCS, 79.6
- C-O: [CH3] + [O]CSCS, 82.6
- S-H: COCSC[S] + [H], 86.0
- C-H: COCS[CH]S + [H], 89.4
- C-H: CO[CH]SCS + [H], 93.0
- C-H: [CH2]OCSCS + [H], 97.8